Bond dissociation enthalpies of CC(C)(C)c1ncccc1Cc1ccccc1 (computed, isolated molecules, 298.15 K, from a machine-learned potential, ±3 kJ/mol)

{"bond": "C-C", "radicals_formed": "[CH3] (methyl radical) + C[C](C)c1ncccc1Cc1ccccc1", "bond_dissociation_enthalpy_kj_per_mol": 316}
{"bond": "C-H", "radicals_formed": "CC(C)(C)c1ncccc1[CH]c1ccccc1 + [H] (hydrogen atom)", "bond_dissociation_enthalpy_kj_per_mol": 347}
{"bond": "C-C", "radicals_formed": "CC(C)(C)c1[c]cccn1 + [CH2]c1ccccc1 (benzyl radical)", "bond_dissociation_enthalpy_kj_per_mol": 353}
{"bond": "C-C", "radicals_formed": "C[C](C)C (tert-butyl radical) + [c]1ncccc1Cc1ccccc1", "bond_dissociation_enthalpy_kj_per_mol": 376}
{"bond": "C-C", "radicals_formed": "[CH2]c1cccnc1C(C)(C)C + [c]1ccccc1 (phenyl radical)", "bond_dissociation_enthalpy_kj_per_mol": 378}
{"bond": "C-H", "radicals_formed": "[CH2]C(C)(C)c1ncccc1Cc1ccccc1 + [H] (hydrogen atom)", "bond_dissociation_enthalpy_kj_per_mol": 418}
{"bond": "C-H", "radicals_formed": "CC(C)(C)c1n[c]ccc1Cc1ccccc1 + [H] (hydrogen atom)", "bond_dissociation_enthalpy_kj_per_mol": 445}
{"bond": "C-H", "radicals_formed": "CC(C)(C)c1ncc[c]c1Cc1ccccc1 + [H] (hydrogen atom)", "bond_dissociation_enthalpy_kj_per_mol": 467}
{"bond": "C-H", "radicals_formed": "CC(C)(C)c1ncccc1Cc1[c]cccc1 + [H] (hydrogen atom)", "bond_dissociation_enthalpy_kj_per_mol": 470}
{"bond": "C-H", "radicals_formed": "CC(C)(C)c1ncccc1Cc1c[c]ccc1 + [H] (hydrogen atom)", "bond_dissociation_enthalpy_kj_per_mol": 470}
{"bond": "C-H", "radicals_formed": "CC(C)(C)c1ncccc1Cc1cc[c]cc1 + [H] (hydrogen atom)", "bond_dissociation_enthalpy_kj_per_mol": 473}
{"bond": "C-H", "radicals_formed": "CC(C)(C)c1nc[c]cc1Cc1ccccc1 + [H] (hydrogen atom)", "bond_dissociation_enthalpy_kj_per_mol": 473}